**Conformers, computed (gas phase, atoms numbered as in the SMILES, hydrogens last, machine-learned potential, ±0.4 kJ/mol)**

O=C(CBr)Cc1ccccc1:

conformer	shape	energy above the lowest (kJ/mol)
1	O1-C2-C3-Br4 -122°; O1-C2-C5-C6 -119°; C2-C5-C6-C7 73°	0.00
2	O1-C2-C3-Br4 120°; O1-C2-C5-C6 117°; C2-C5-C6-C7 -77°	0.10

CC(C)c1cccc2ccc(S(C)(=O)=O)cc12:

conformer	shape	energy above the lowest (kJ/mol)
1	C1-C2-C4-C5 -22°; C10-C11-S12-C13 83°	0.00
2	C1-C2-C4-C5 21°; C10-C11-S12-C13 -78°	0.13
3	C1-C2-C4-C5 -116°; C10-C11-S12-C13 -81°	7.38

CC(=O)Oc1oc(Cl)cc1C(=O)O:

conformer	shape	energy above the lowest (kJ/mol)
1	C1-C2-O4-C5 166°; C2-O4-C5-O6 113°; C9-C10-C11-O12 -178°; C10-C11-O13-H18 -180°	0.00
2	C1-C2-O4-C5 173°; C2-O4-C5-O6 104°; C9-C10-C11-O12 1°; C10-C11-O13-H18 179°	2.97
3	C1-C2-O4-C5 170°; C2-O4-C5-O6 -115°; C9-C10-C11-O12 -30°; C10-C11-O13-H18 -13°; hydrogen bond O13-H···O3 1.83 Å	19.57

C#CC/C(=C/CCO)C1CC1:

conformer	shape	energy above the lowest (kJ/mol)
1	C2-C3-C4-C5 116°; C4-C5-C6-C7 105°; C5-C6-C7-O8 -63°; C6-C7-O8-H20 53°; C3-C4-C9-C10 -127°	0.00
2	C2-C3-C4-C5 119°; C4-C5-C6-C7 -117°; C5-C6-C7-O8 62°; C6-C7-O8-H20 -56°; C3-C4-C9-C10 -135°	0.21
3	C2-C3-C4-C5 -103°; C4-C5-C6-C7 -115°; C5-C6-C7-O8 62°; C6-C7-O8-H20 -57°; C3-C4-C9-C10 -136°	2.22
4	C2-C3-C4-C5 119°; C4-C5-C6-C7 -115°; C5-C6-C7-O8 -176°; C6-C7-O8-H20 179°; C3-C4-C9-C10 -132°	5.68
5	C2-C3-C4-C5 120°; C4-C5-C6-C7 99°; C5-C6-C7-O8 60°; C6-C7-O8-H20 -70°; C3-C4-C9-C10 -125°	6.31

C#CC/C(=C\CCO)C1CC1:

conformer	shape	energy above the lowest (kJ/mol)
1	C2-C3-C4-C5 -89°; C4-C5-C6-C7 -103°; C5-C6-C7-O8 62°; C6-C7-O8-H20 -57°; C3-C4-C9-C10 -153°	0.00
2	C2-C3-C4-C5 78°; C4-C5-C6-C7 -116°; C5-C6-C7-O8 56°; C6-C7-O8-H20 29°; C3-C4-C9-C10 -82°	2.61
3	C2-C3-C4-C5 112°; C4-C5-C6-C7 -85°; C5-C6-C7-O8 -178°; C6-C7-O8-H20 -179°; C3-C4-C9-C10 -155°	4.51
4	C2-C3-C4-C5 -93°; C4-C5-C6-C7 91°; C5-C6-C7-O8 59°; C6-C7-O8-H20 -69°; C3-C4-C9-C10 -82°	5.42
5	C2-C3-C4-C5 -90°; C4-C5-C6-C7 100°; C5-C6-C7-O8 176°; C6-C7-O8-H20 68°; C3-C4-C9-C10 84°	6.08

CC#CC/N=C(/CS)OC:

conformer	shape	energy above the lowest (kJ/mol)
1	C3-C4-N5-C6 -81°; N5-C6-C7-S8 -101°; C6-C7-S8-H18 54°; N5-C6-O9-C10 -173°	0.00
2	C3-C4-N5-C6 -79°; N5-C6-C7-S8 -100°; C6-C7-S8-H18 54°; N5-C6-O9-C10 -173°	0.03
3	C3-C4-N5-C6 78°; N5-C6-C7-S8 -103°; C6-C7-S8-H18 57°; N5-C6-O9-C10 -170°	0.72
4	C3-C4-N5-C6 175°; N5-C6-C7-S8 99°; C6-C7-S8-H18 -57°; N5-C6-O9-C10 176°	1.23
5	C3-C4-N5-C6 -178°; N5-C6-C7-S8 -1°; C6-C7-S8-H18 0°; N5-C6-O9-C10 177°	6.66